## Calculated proton affinities (isolated molecules, 298.15 K, machine-learned potential, ±2 kJ/mol)

### C=Cc1nc(C(C)=O)cs1

ion formed              atom  proton affinity (kJ/mol)
C=Cc1[nH+]c(C(C)=O)cs1  N     919

### CC(=O)c1ccc(C)nn1

ion formed             atom  proton affinity (kJ/mol)
CC(=O)c1ccc(C)n[nH+]1  N     923
CC(=O)c1ccc(C)[nH+]n1  N     921
CC(=[OH+])c1ccc(C)nn1  O     855

### COC(=O)CN(C)C(=O)CN

ion formed                atom  proton affinity (kJ/mol)
COC(=O)CN(C)C(=O)C[NH3+]  N     953
COC(=O)CN(C)C(=[OH+])CN   O     951

### Nc1ccc(C2CN2C(=O)O)cc1

ion formed                   atom  proton affinity (kJ/mol)
[NH3+]c1ccc(C2CN2C(=O)O)cc1  N     880
Nc1ccc(C2CN2C(O)=[OH+])cc1   O     869

### COC(=N)COC(C)=O

ion formed            atom  proton affinity (kJ/mol)
COC(=[NH2+])COC(C)=O  N     934
COC(=N)COC(C)=[OH+]   O     835

### CC(N)C(F)(F)F

ion formed          atom  proton affinity (kJ/mol)
CC([NH3+])C(F)(F)F  N     859